# Calculated effects of one substituent (isolated molecules, 298.15 K, machine-learned potential, ±0.03 eV)

## Bond dissociation enthalpy

| substituent | molecule | product | bond dissociation enthalpy (eV) |
| --- | --- | --- | --- |
| dimethylamino | CN(C)c1nc2ccc(C3CC3)cc2[nH]1 | CN(C)C1=Nc2ccc(C3CC3)cc2[N]1 + [H] | 3.536 |
| amino | Nc1nc2ccc(C3CC3)cc2[nH]1 | NC1=Nc2ccc(C3CC3)cc2[N]1 + [H] | 3.697 |
| mercapto | Sc1nc2ccc(C3CC3)cc2[nH]1 | SC1=Nc2ccc(C3CC3)cc2[N]1 + [H] | 3.962 |
| methylthio | CSc1nc2ccc(C3CC3)cc2[nH]1 | CSC1=Nc2ccc(C3CC3)cc2[N]1 + [H] | 3.969 |
| hydroxy | Oc1nc2ccc(C3CC3)cc2[nH]1 | OC1=Nc2ccc(C3CC3)cc2[N]1 + [H] | 3.983 |
| fluoro | Fc1nc2ccc(C3CC3)cc2[nH]1 | FC1=Nc2ccc(C3CC3)cc2[N]1 + [H] | 4.004 |
| methoxy | COc1nc2ccc(C3CC3)cc2[nH]1 | COC1=Nc2ccc(C3CC3)cc2[N]1 + [H] | 4.012 |
| phenyl | c1ccc(-c2nc3ccc(C4CC4)cc3[nH]2)cc1 | c1ccc(C2=Nc3ccc(C4CC4)cc3[N]2)cc1 + [H] | 4.037 |
| acetamido | CC(=O)Nc1nc2ccc(C3CC3)cc2[nH]1 | CC(=O)NC1=Nc2ccc(C3CC3)cc2[N]1 + [H] | 4.054 |
| vinyl | C=Cc1nc2ccc(C3CC3)cc2[nH]1 | C=CC1=Nc2ccc(C3CC3)cc2[N]1 + [H] | 4.069 |
| cyclopropyl | c1cc2nc(C3CC3)[nH]c2cc1C1CC1 | c1cc2c(cc1C1CC1)[N]C(C1CC1)=N2 + [H] | 4.074 |
| chloro | Clc1nc2ccc(C3CC3)cc2[nH]1 | ClC1=Nc2ccc(C3CC3)cc2[N]1 + [H] | 4.094 |
| hydroxymethyl | OCc1nc2ccc(C3CC3)cc2[nH]1 | OCC1=Nc2ccc(C3CC3)cc2[N]1 + [H] | 4.099 |
| bromo | Brc1nc2ccc(C3CC3)cc2[nH]1 | BrC1=Nc2ccc(C3CC3)cc2[N]1 + [H] | 4.123 |
| tert-butyl | CC(C)(C)c1nc2ccc(C3CC3)cc2[nH]1 | CC(C)(C)C1=Nc2ccc(C3CC3)cc2[N]1 + [H] | 4.124 |
| isopropyl | CC(C)c1nc2ccc(C3CC3)cc2[nH]1 | CC(C)C1=Nc2ccc(C3CC3)cc2[N]1 + [H] | 4.125 |
| ethyl | CCc1nc2ccc(C3CC3)cc2[nH]1 | CCC1=Nc2ccc(C3CC3)cc2[N]1 + [H] | 4.135 |
| methyl | Cc1nc2ccc(C3CC3)cc2[nH]1 | CC1=Nc2ccc(C3CC3)cc2[N]1 + [H] | 4.141 |
| ethynyl | C#Cc1nc2ccc(C3CC3)cc2[nH]1 | C#CC1=Nc2ccc(C3CC3)cc2[N]1 + [H] | 4.189 |
| cyano | N#Cc1nc2ccc(C3CC3)cc2[nH]1 | N#CC1=Nc2ccc(C3CC3)cc2[N]1 + [H] | 4.192 |
| acetoxy | CC(=O)Oc1nc2ccc(C3CC3)cc2[nH]1 | CC(=O)OC1=Nc2ccc(C3CC3)cc2[N]1 + [H] | 4.197 |
| aminomethyl | NCc1nc2ccc(C3CC3)cc2[nH]1 | NCC1=Nc2ccc(C3CC3)cc2[N]1 + [H] | 4.202 |
| H | c1nc2ccc(C3CC3)cc2[nH]1 | C1=Nc2ccc(C3CC3)cc2[N]1 + [H] | 4.204 |
| trifluoromethyl | FC(F)(F)c1nc2ccc(C3CC3)cc2[nH]1 | FC(F)(F)C1=Nc2ccc(C3CC3)cc2[N]1 + [H] | 4.206 |
| nitro | O=[N+]([O-])c1nc2ccc(C3CC3)cc2[nH]1 | O=[N+]([O-])C1=Nc2ccc(C3CC3)cc2[N]1 + [H] | 4.325 |
| methylsulfonyl | CS(=O)(=O)c1nc2ccc(C3CC3)cc2[nH]1 | CS(=O)(=O)C1=Nc2ccc(C3CC3)cc2[N]1 + [H] | 4.359 |
| methoxycarbonyl | COC(=O)c1nc2ccc(C3CC3)cc2[nH]1 | COC(=O)C1=Nc2ccc(C3CC3)cc2[N]1 + [H] | 4.418 |
| carbamoyl | NC(=O)c1nc2ccc(C3CC3)cc2[nH]1 | NC(=O)C1=Nc2ccc(C3CC3)cc2[N]1 + [H] | 4.484 |
| formyl | O=Cc1nc2ccc(C3CC3)cc2[nH]1 | O=CC1=Nc2ccc(C3CC3)cc2[N]1 + [H] | 4.544 |
| acetyl | CC(=O)c1nc2ccc(C3CC3)cc2[nH]1 | CC(=O)C1=Nc2ccc(C3CC3)cc2[N]1 + [H] | 4.572 |
| carboxy | O=C(O)c1nc2ccc(C3CC3)cc2[nH]1 | O=C(O)C1=Nc2ccc(C3CC3)cc2[N]1 + [H] | 4.575 |

## Oxime formation with NO

| substituent | molecule | product | reaction enthalpy (eV) |
| --- | --- | --- | --- |
| acetoxy | CC(=O)OC(CC=O)COc1ccccc1 | CC(=O)OC(CC=NO)COc1ccccc1 + O | -0.552 |
| chloromethyl | O=CCC(CCl)COc1ccccc1 | ON=CCC(CCl)COc1ccccc1 + O | -0.521 |
| H | O=CCCCOc1ccccc1 | ON=CCCCOc1ccccc1 + O | -0.509 |
| fluoromethyl | O=CCC(CF)COc1ccccc1 | ON=CCC(CF)COc1ccccc1 + O | -0.501 |
| 2-hydroxyethyl | O=CCC(CCO)COc1ccccc1 | OCCC(CC=NO)COc1ccccc1 + O | -0.452 |
| methylsulfonyl | CS(=O)(=O)C(CC=O)COc1ccccc1 | CS(=O)(=O)C(CC=NO)COc1ccccc1 + O | -0.416 |

## Proton affinity

| substituent | molecule | product | proton affinity (eV) |
| --- | --- | --- | --- |
| mercapto | O=C(O)COC(=S)CS | O=C(O)C[OH+]C(=S)CS | 7.704 |
| H | CC(=S)OCC(=O)O | CC(=S)[OH+]CC(=O)O | 7.713 |
| ethyl | CCCC(=S)OCC(=O)O | CCCC(=S)[OH+]CC(=O)O | 7.796 |
| dimethylphosphino | CP(C)CC(=S)OCC(=O)O | CP(C)CC(=S)[OH+]CC(=O)O | 7.867 |
| 4-(trifluoromethyl)phenyl | O=C(O)COC(=S)Cc1ccc(C(F)(F)F)cc1 | O=C(O)C[OH+]C(=S)Cc1ccc(C(F)(F)F)cc1 | 7.924 |
| tert-butyl | CC(C)(C)CC(=S)OCC(=O)O | CC(C)(C)CC(=S)[OH+]CC(=O)O | 7.940 |